# Bond lengths and angles, calculated (isolated molecules, atoms numbered as in the SMILES, hydrogens last)

## C#C[C@H]1CCC[C@@H](C(F)(F)C(=O)OC)O1

bond,length (Å)
C1#C2,1.204
C2-C3,1.460
C3-C4,1.526
C4-C5,1.525
C5-C6,1.526
C6-C7,1.516
C7-C8,1.517
C8-F9,1.346
C8-F10,1.358
C8-C11,1.535
C11=O12,1.201
C11-O13,1.322
O13-C14,1.435
C7-O15,1.416
O15-C3,1.425

angle,value (degrees)
C1-C2-C3,178.0
C2-C3-C4,112.1
C2-C3-O15,107.8
C4-C3-O15,110.5
C3-C4-C5,110.0
C4-C5-C6,110.3
C5-C6-C7,108.7
C6-C7-C8,113.4
C6-C7-O15,111.7
C8-C7-O15,104.9
C7-C8-F9,111.2
C7-C8-F10,108.7
C7-C8-C11,110.3
F9-C8-F10,107.1

## CP(C)CC(=O)/C=C(/O)c1ccc([N+](=O)[O-])cc1

bond,length (Å)
C1-P2,1.834
P2-C3,1.835
P2-C4,1.859
C4-C5,1.509
C5=O6,1.218
C5-C7,1.472
C7=C8,1.350
C8-O9,1.357
C8-C10,1.476
C10:C11,1.396
C11:C12,1.387
C12:C13,1.385
C13-N14,1.469
N14=O15,1.222
N14-O16,1.222
C13:C17,1.386
C17:C18,1.386
C18:C10,1.394

angle,value (degrees)
C1-P2-C3,99.5
C1-P2-C4,98.8
C3-P2-C4,98.2
P2-C4-C5,110.3
C4-C5-O6,120.6
C4-C5-C7,114.7
O6-C5-C7,124.7
C5-C7-C8,127.5
C7-C8-O9,121.1
C7-C8-C10,128.5
O9-C8-C10,110.4
C8-C10-C11,118.7
C8-C10-C18,121.4
C11-C10-C18,119.9

## COC(=O)n1cnc(CCc2nnon2)n1

bond,length (Å)
C1-O2,1.437
O2-C3,1.317
C3=O4,1.200
C3-N5,1.407
N5:C6,1.358
C6:N7,1.306
N7:C8,1.375
C8-C9,1.487
C9-C10,1.536
C10-C11,1.484
C11:N12,1.385
N12:N13,1.253
N13:O14,1.391
O14:N15,1.358
C8:N16,1.315
N16:N5,1.363
N15:C11,1.298

angle,value (degrees)
C1-O2-C3,113.7
O2-C3-O4,127.4
O2-C3-N5,111.2
O4-C3-N5,121.4
C3-N5-C6,125.4
C3-N5-N16,124.9
C6-N5-N16,109.7
N5-C6-N7,110.2
C6-N7-C8,103.0
N7-C8-C9,122.2
N7-C8-N16,115.0
C9-C8-N16,122.7
C8-C9-C10,110.5
C9-C10-C11,111.0